Calculated vibrations (isolated molecules, harmonic)

**Cc1ncnnc1C(=O)Nc1cc(Cl)ccc1Br, C11H8BrClN4O**

Frequencies (harmonic, cm-1): 16, 37, 58, 59, 84, 111, 142, 162, 182, 215, 259, 260, 274, 305, 322, 378, 406, 442, 449, 466, 510, 525, 584, 596, 607, 708, 714, 719, 722, 749, 814, 821, 853, 915, 926, 937, 961, 977, 1009, 1049, 1066, 1082, 1121, 1137, 1154, 1169, 1262, 1266, 1293, 1297, 1306, 1356, 1417, 1441, 1461, 1461, 1482, 1490, 1568, 1572, 1583, 1623, 1632, 1749, 3064, 3138, 3166, 3209, 3209, 3224, 3259, 3504
Zero-point energy: 473 kJ/mol
Entropy at 298.15 K (vibrations below 60 cm^-1 counted as 60): 545.7 J/(mol K)
Rotational constants (GHz): 0.401, 0.188, 0.128

**Cc1ncnnc1[C@H](/C=N/O)Oc1ccccn1, C11H11N5O2**

Frequencies (harmonic, cm-1): 30, 39, 51, 53, 78, 121, 166, 166, 190, 212, 245, 286, 298, 318, 341, 416, 417, 419, 439, 524, 530, 565, 572, 609, 638, 664, 687, 749, 793, 800, 822, 867, 882, 909, 961, 969, 979, 988, 1003, 1008, 1008, 1057, 1064, 1069, 1080, 1124, 1154, 1162, 1190, 1198, 1261, 1285, 1293, 1307, 1323, 1341, 1367, 1377, 1407, 1445, 1463, 1472, 1486, 1492, 1510, 1582, 1592, 1622, 1651, 1703, 3043, 3112, 3124, 3153, 3160, 3180, 3198, 3205, 3219, 3225, 3840
Zero-point energy: 576 kJ/mol
Entropy at 298.15 K (vibrations below 60 cm^-1 counted as 60): 531.2 J/(mol K)
Rotational constants (GHz): 0.523, 0.343, 0.260

**Cc1ncnnc1C[C@H](O)c1cccc2nccnc12, C14H13N5O**

Frequencies (harmonic, cm-1): 21, 36, 47, 89, 121, 138, 149, 184, 188, 197, 262, 282, 334, 353, 409, 418, 437, 459, 473, 503, 516, 531, 561, 571, 587, 602, 618, 658, 689, 724, 780, 787, 829, 832, 859, 884, 886, 898, 924, 951, 967, 983, 989, 1004, 1005, 1029, 1056, 1062, 1076, 1087, 1106, 1158, 1188, 1196, 1221, 1240, 1246, 1259, 1279, 1293, 1321, 1344, 1356, 1388, 1392, 1411, 1420, 1441, 1456, 1465, 1474, 1488, 1496, 1506, 1529, 1578, 1592, 1604, 1624, 1653, 3046, 3068, 3084, 3113, 3146, 3161, 3164, 3181, 3191, 3207, 3208, 3214, 3666
Zero-point energy: 677 kJ/mol
Entropy at 298.15 K (vibrations below 60 cm^-1 counted as 60): 528.8 J/(mol K)
Rotational constants (GHz): 0.587, 0.274, 0.264

**Cc1ncnnc1NCc1c(N)nsc1S(=O)(=O)[C@@H]1C[C@H](C)C1, C13H18N6O2S2**

Frequencies (harmonic, cm-1): 21, 28, 33, 42, 54, 72, 81, 116, 136, 151, 173, 180, 188, 219, 236, 247, 270, 286, 295, 305, 310, 331, 340, 378, 405, 418, 443, 468, 489, 504, 528, 537, 550, 582, 600, 604, 607, 632, 648, 674, 741, 749, 771, 785, 802, 807, 851, 874, 898, 905, 914, 938, 942, 972, 995, 1002, 1014, 1040, 1055, 1057, 1091, 1113, 1129, 1135, 1150, 1159, 1164, 1207, 1236, 1239, 1240, 1252, 1268, 1270, 1280, 1296, 1303, 1315, 1360, 1376, 1388, 1411, 1421, 1427, 1435, 1442, 1476, 1482, 1484, 1491, 1494, 1500, 1504, 1505, 1546, 1583, 1599, 1619, 1664, 3032, 3034, 3058, 3068, 3073, 3082, 3097, 3097, 3110, 3111, 3136, 3141, 3147, 3162, 3217, 3451, 3578, 3631
Zero-point energy: 847 kJ/mol
Entropy at 298.15 K (vibrations below 60 cm^-1 counted as 60): 645.2 J/(mol K)
Rotational constants (GHz): 0.444, 0.136, 0.117

**Cc1ncnnc1O[C@]12CCC[C@H]1COCC2, C12H17N3O2**

Frequencies (harmonic, cm-1): 41, 59, 65, 118, 140, 156, 168, 192, 206, 253, 276, 318, 331, 376, 398, 410, 444, 506, 534, 560, 583, 602, 608, 652, 697, 729, 787, 794, 832, 864, 878, 897, 911, 933, 948, 949, 979, 984, 1002, 1008, 1029, 1060, 1062, 1068, 1084, 1128, 1142, 1190, 1196, 1203, 1227, 1241, 1261, 1264, 1270, 1284, 1288, 1309, 1310, 1332, 1349, 1362, 1368, 1385, 1394, 1410, 1416, 1420, 1453, 1476, 1479, 1482, 1495, 1498, 1510, 1520, 1532, 1584, 1608, 3018, 3028, 3048, 3050, 3050, 3055, 3060, 3080, 3091, 3104, 3107, 3111, 3116, 3118, 3133, 3164, 3213
Zero-point energy: 756 kJ/mol
Entropy at 298.15 K (vibrations below 60 cm^-1 counted as 60): 502.4 J/(mol K)
Rotational constants (GHz): 0.865, 0.354, 0.303

**Cc1ncnnc1O[C@]12CCC[C@@H]1COCC2, C12H17N3O2**

Frequencies (harmonic, cm-1): 32, 52, 95, 105, 130, 145, 183, 186, 206, 254, 287, 322, 346, 371, 410, 435, 463, 474, 510, 534, 564, 600, 646, 658, 659, 752, 780, 786, 796, 845, 864, 904, 920, 923, 950, 961, 981, 990, 1002, 1022, 1058, 1060, 1067, 1086, 1107, 1124, 1152, 1175, 1177, 1214, 1226, 1229, 1252, 1263, 1267, 1281, 1285, 1310, 1324, 1328, 1336, 1352, 1378, 1388, 1399, 1410, 1418, 1424, 1454, 1477, 1482, 1485, 1494, 1500, 1502, 1511, 1520, 1585, 1608, 2998, 3006, 3034, 3047, 3057, 3059, 3063, 3071, 3101, 3106, 3112, 3115, 3120, 3127, 3147, 3163, 3213
Zero-point energy: 756 kJ/mol
Entropy at 298.15 K (vibrations below 60 cm^-1 counted as 60): 500.3 J/(mol K)
Rotational constants (GHz): 0.792, 0.360, 0.346